Enthalpies of isomers, computed (gas phase, 298.15 K)

C7H9NO4 (±0.2 kcal/mol)

{"isomer": "CC(=O)OCC(=O)/N=C/[C@H]1CO1", "relative_enthalpy_kcal_per_mol": 0.0}
{"isomer": "CC(=O)OCC(=O)/N=C\\[C@H]1CO1", "relative_enthalpy_kcal_per_mol": 0.8}

C11H8BrN3O (±0.7 kcal/mol)

{"isomer": "O=C(Nc1cccnc1)c1ccc(Br)nc1", "relative_enthalpy_kcal_per_mol": 0.0}
{"isomer": "Cc1nnc2cc(Br)c(C#N)cc2c1CO", "relative_enthalpy_kcal_per_mol": 32.5}

C6H9NO4 (±0.2 kcal/mol)

{"isomer": "O=C(O)C/C=N/CCC(=O)O", "relative_enthalpy_kcal_per_mol": 0.0}
{"isomer": "O=C(O)C/C=N\\CCC(=O)O", "relative_enthalpy_kcal_per_mol": 3.6}

C10H11F3N2O5S (±0.9 kcal/mol)

{"isomer": "COC(=O)CSc1[nH]c([N+](=O)[O-])c(C(F)(F)F)c1CCO", "relative_enthalpy_kcal_per_mol": 0.0}
{"isomer": "CN(C)c1c([N+](=O)[O-])ccc(S(C)(=O)=O)c1OC(F)(F)F", "relative_enthalpy_kcal_per_mol": 24.3}

C7H9OP (±0.4 kcal/mol)

{"isomer": "C[P@H]Oc1ccccc1", "relative_enthalpy_kcal_per_mol": 0.0}
{"isomer": "PCOc1ccccc1", "relative_enthalpy_kcal_per_mol": 20.3}
{"isomer": "C=C[P@H]Cc1ccco1", "relative_enthalpy_kcal_per_mol": 35.7}
{"isomer": "C=CC[P@H]c1ccco1", "relative_enthalpy_kcal_per_mol": 36.1}

C11H14O3 (±0.2 kcal/mol)

{"isomer": "C=C[C@H](CCO)O/C=C\\c1ccco1", "relative_enthalpy_kcal_per_mol": 0.0}
{"isomer": "C=C[C@H](CCO)O/C=C/c1ccco1", "relative_enthalpy_kcal_per_mol": 1.2}